**Calculated reaction thermochemistry (gas phase, 298.15 K, machine-learned potential, ±0.8 kcal/mol)**

| reaction | type | ΔH (kcal/mol) | ΔG (kcal/mol) |
| --- | --- | --- | --- |
| CC(C)c1cccc(C(C)(C)C)n1 + nitric acid, O[N+](=O)[O-] = CC(C)c1cc([N+](=O)[O-])cc(C(C)(C)C)n1 + water, O | nitration of the aromatic ring with nitric acid | -29.5 | -28.0 |
| CC(C)c1cccc(C(C)(C)C)n1 + methane, C = ethane, CC + CCc1cccc(C(C)(C)C)n1 | exchange of groups with methane | 4.4 | 3.2 |
| CC(C)c1cccc(C(C)(C)C)n1 + chlorine, ClCl = CC(C)c1cc(Cl)cc(C(C)(C)C)n1 + hydrogen chloride, Cl | chlorination of the aromatic ring | -30.0 | -29.4 |
| CC(C)c1cccc(C(C)(C)C)n1 + chlorine, ClCl = CC(C)(C)c1cccc(C(C)(C)Cl)n1 + hydrogen chloride, Cl | chlorination of a saturated carbon | -31.0 | -29.8 |
| CC(C)c1cccc(C(C)(C)C)n1 + nitric acid, O[N+](=O)[O-] = CC(C)c1nc(C(C)(C)C)ccc1[N+](=O)[O-] + water, O | nitration of the aromatic ring with nitric acid | -26.7 | -25.2 |
| CC(C)c1cccc(C(C)(C)C)n1 + chlorine, ClCl = CC(CCl)c1cccc(C(C)(C)C)n1 + hydrogen chloride, Cl | chlorination of a saturated carbon | -29.4 | -28.6 |
| CC(C)c1cccc(C(C)(C)C)n1 + chlorine, ClCl = CC(C)c1ccc(Cl)c(C(C)(C)C)n1 + hydrogen chloride, Cl | chlorination of the aromatic ring | -25.0 | -24.4 |
| CC(C)c1cccc(C(N)=O)n1 + chlorine, ClCl = CC(C)c1cc(Cl)cc(C(N)=O)n1 + hydrogen chloride, Cl | chlorination of the aromatic ring | -29.1 | -28.6 |
| CC(C)c1cccc(C(N)=O)n1 + water, O = CC(C)c1cccc(C(=O)O)n1 + ammonia, N | hydrolysis of the C(=O)-N bond | 3.3 | 3.8 |
| CC(C)c1cccc(C(N)=O)n1 + nitric acid, O[N+](=O)[O-] = CC(C)c1nc(C(N)=O)ccc1[N+](=O)[O-] + water, O | nitration of the aromatic ring with nitric acid | -25.1 | -23.5 |
| CC(C)c1cccc(C(N)=O)n1 + methane, C = ethane, CC + CCc1cccc(C(N)=O)n1 | exchange of groups with methane | 4.2 | 3.1 |
| CC(C)c1cccc(C(N)=O)n1 + chlorine, ClCl = CC(C)c1nc(C(N)=O)ccc1Cl + hydrogen chloride, Cl | chlorination of the aromatic ring | -28.1 | -27.4 |
| CC(C)c1cccc(C(N)=O)n1 + chlorine, ClCl = CC(CCl)c1cccc(C(N)=O)n1 + hydrogen chloride, Cl | chlorination of a saturated carbon | -28.8 | -28.0 |
| CC(C)c1cccc(C(N)=O)n1 + chlorine, ClCl = CC(C)(Cl)c1cccc(C(N)=O)n1 + hydrogen chloride, Cl | chlorination of a saturated carbon | -30.6 | -29.3 |
| CC(C)c1cccc(C=O)n1 + hydrogen, [H][H] = CC(C)c1cccc(CO)n1 | hydrogenation of the C=O bond | -17.5 | -8.9 |
| CC(C)c1cccc(C=O)n1 + hydrogen cyanide, C#N = CC(C)c1cccc(C(O)C#N)n1 | addition of hydrogen cyanide to the carbonyl group | -12.6 | -1.2 |
| CC(C)c1cccc(C=O)n1 + nitric acid, O[N+](=O)[O-] = CC(C)c1cc([N+](=O)[O-])cc(C=O)n1 + water, O | nitration of the aromatic ring with nitric acid | -27.2 | -25.8 |
| CC(C)c1cccc(C=O)n1 + hydrogen peroxide, OO = CC(C)c1cccc(C(=O)O)n1 + water, O | oxidation of the C(=O)-H group with hydrogen peroxide | -88.1 | -86.4 |
| CC(C)c1cccc(C=O)n1 + water, O = CC(C)c1cccc(C(O)O)n1 | hydration of the carbonyl group | -5.9 | 5.5 |
| CC(C)c1cccc(C=O)n1 + chlorine, ClCl = CC(C)c1ccc(Cl)c(C=O)n1 + hydrogen chloride, Cl | chlorination of the aromatic ring | -24.2 | -23.9 |
| CC(C)c1cccc(C=O)n1 + chlorine, ClCl = CC(C)(Cl)c1cccc(C=O)n1 + hydrogen chloride, Cl | chlorination of a saturated carbon | -30.6 | -29.4 |
| CC(C)c1cccc(CN)n1 + chlorine, ClCl = CC(C)c1ccc(Cl)c(CN)n1 + hydrogen chloride, Cl | chlorination of the aromatic ring | -28.7 | -28.3 |
| CC(C)c1cccc(CN)n1 + chlorine, ClCl = CC(CCl)c1cccc(CN)n1 + hydrogen chloride, Cl | chlorination of a saturated carbon | -29.3 | -28.6 |
| CC(C)c1cccc(CN)n1 + chlorine, ClCl = CC(C)c1cc(Cl)cc(CN)n1 + hydrogen chloride, Cl | chlorination of the aromatic ring | -29.7 | -29.2 |
| CC(C)c1cccc(CN)n1 + chlorine, ClCl = CC(C)c1cccc(C(N)Cl)n1 + hydrogen chloride, Cl | chlorination of a saturated carbon | -35.0 | -34.0 |
| CC(C)c1cccc(CN)n1 + nitric acid, O[N+](=O)[O-] = CC(C)c1cc([N+](=O)[O-])cc(CN)n1 + water, O | nitration of the aromatic ring with nitric acid | -28.9 | -27.5 |
| CC(C)c1cccc(CN)n1 + nitric acid, O[N+](=O)[O-] = CC(C)c1ccc([N+](=O)[O-])c(CN)n1 + water, O | nitration of the aromatic ring with nitric acid | -27.3 | -25.4 |